Calculated geometry (gas phase, Å, at the energy minimum)

COC(=O)[C@@H]1CS[C@@]2(C#N)CCS[C@]2(O)[C@H]1C(=O)Cc1csnn1, C14H15N3O4S3:

39
COC(=O)[C@@H]1CS[C@@]2(C#N)CCS[C@]2(O)[C@H]1C(=O)Cc1csnn1 C14H15N3O4S3
H -1.499 3.497 -3.452
C 2.843 1.113 0.446
C 0.772 -3.189 2.066
C -2.470 0.092 -0.108
C 2.281 1.268 -0.932
H -1.371 -0.397 -1.891
H 1.208 -4.167 1.886
H 3.078 1.199 -1.668
C 0.074 -0.022 -0.327
N 3.959 0.339 0.617
C -2.404 3.216 -2.920
O -0.181 -2.363 -0.920
N -0.796 0.012 3.142
S 3.314 1.064 2.877
C 1.248 0.211 -1.275
C -1.288 1.696 -1.544
H -3.254 3.196 -3.590
H 1.777 2.230 -1.021
H -2.571 3.911 -2.102
C -0.718 -3.164 1.709
C -1.260 0.271 -1.038
H 1.488 2.254 1.764
H 0.400 -2.102 -1.649
O -2.282 1.878 -2.416
H 0.171 0.625 0.542
H -1.339 -3.417 2.566
C -0.874 -0.780 2.301
O -0.539 2.574 -1.189
C 0.079 -1.489 0.140
C 2.348 1.621 1.620
H 0.933 -2.910 3.105
O 1.329 -0.445 -2.295
N 4.334 0.220 1.841
H -3.386 0.313 -0.653
S 1.616 -1.938 1.029
H -2.400 0.776 0.740
C -1.014 -1.751 1.206
S -2.675 -1.594 0.505
H -0.933 -3.849 0.892

Rotational constants (GHz): 0.266, 0.195, 0.145

COC(=O)[C@@H]1CS[C@]2(C#N)CCS[C@@]2(O)[C@@H]1C(=O)Cc1csnn1, C14H15N3O4S3:

39
COC(=O)[C@@H]1CS[C@]2(C#N)CCS[C@@]2(O)[C@@H]1C(=O)Cc1csnn1 C14H15N3O4S3
H -0.637 -1.226 2.566
O -0.593 -2.202 -0.275
C 0.799 3.123 -2.082
C -2.007 -2.510 -2.459
H -2.702 -2.370 -3.278
C 1.251 -3.516 2.050
H -2.274 -3.380 -1.866
C 0.871 -0.555 1.199
C 0.667 1.217 -0.573
H 0.366 4.050 -2.454
H 2.951 3.428 -1.928
N 2.140 -3.770 4.314
C -1.303 -1.283 -0.612
O 1.902 -0.878 0.655
H 2.004 4.293 -0.705
N 1.615 -2.610 4.121
H -0.186 1.272 1.404
H 0.940 -3.609 1.023
C 2.078 3.375 -1.285
S 2.275 1.969 -0.129
C 1.103 -2.427 2.868
C -1.422 -0.008 0.203
H 0.981 2.446 -2.913
N -0.779 4.042 0.857
H 1.471 -0.322 -1.340
H -0.992 -2.619 -2.828
H -3.281 0.617 -0.698
C -0.477 3.331 -0.005
C -2.335 1.061 -0.398
C -0.025 0.535 0.612
S 2.035 -4.716 2.929
O 0.795 0.303 -1.637
C 0.448 -1.129 2.535
H -2.540 1.823 0.355
O -2.108 -1.318 -1.666
H -1.911 -0.333 1.127
C -0.146 2.419 -1.110
S -1.689 1.874 -1.877
H 0.716 -0.396 3.300

Rotational constants (GHz): 0.343, 0.134, 0.113

COC(=O)[C@@H]1CS[C@]2(C#N)CCS[C@@]2(O)[C@H]1C(=O)Cc1csnn1, C14H15N3O4S3:

39
COC(=O)[C@@H]1CS[C@]2(C#N)CCS[C@@]2(O)[C@H]1C(=O)Cc1csnn1 C14H15N3O4S3
H -1.639 1.420 -1.233
H -0.495 1.082 3.410
O 2.567 2.079 -0.040
N -0.017 -4.841 -1.677
C -1.784 -3.556 -0.986
H 2.421 5.132 -2.061
N -0.941 -5.736 -1.711
C -0.445 -3.607 -1.273
C 0.682 -0.035 -0.392
C -1.243 0.462 2.923
C -0.826 2.033 -0.848
H -0.471 -1.170 4.146
H 1.747 -0.289 -0.396
C -0.014 -1.119 -1.220
N -3.118 -0.585 0.287
C -1.090 0.646 1.412
O 1.257 0.646 1.863
O 1.590 3.357 -1.588
H 0.544 1.131 -2.175
H 1.256 -2.592 -2.011
S -2.420 -5.091 -1.244
H -0.841 2.993 -1.358
C 1.665 2.272 -0.827
C 2.644 4.314 -1.387
H -2.369 -2.709 -0.665
H 1.842 1.157 1.279
H -2.236 0.759 3.253
H 2.647 4.651 -0.355
H 1.177 -2.650 -0.266
C 0.570 -2.515 -1.161
O -0.915 -0.843 -1.977
S -1.108 2.381 0.903
H -1.910 -1.596 3.200
C -2.205 -0.051 0.757
H 3.604 3.866 -1.626
C -0.984 -1.026 3.200
S 0.054 -1.680 1.839
C 0.511 1.330 -1.100
C 0.290 -0.019 1.107

Rotational constants (GHz): 0.356, 0.136, 0.120

C=CC(=O)/C=C/[C@@H](O)S(C)(=O)=O, C7H10O4S:

22
C=CC(=O)/C=C/[C@@H](O)S(C)(=O)=O C7H10O4S
C 0.671 0.744 1.461
O -2.709 -0.128 -1.011
C -2.159 -2.382 -1.290
H 0.574 2.055 -1.306
H -0.599 -3.422 -0.300
H 0.126 -1.480 0.025
C -0.545 0.391 0.684
H -1.348 1.118 0.676
C 1.556 2.120 -0.848
S 1.370 2.319 0.893
O 2.681 2.373 1.484
H -3.019 -2.455 -1.944
C -1.906 -1.017 -0.780
O 0.409 3.348 1.154
H 2.146 1.227 -1.034
O 1.646 -0.250 1.369
H -1.712 -4.436 -1.360
C -0.670 -0.752 0.006
H 2.446 0.099 1.778
H 2.085 3.007 -1.190
C -1.448 -3.465 -0.967
H 0.406 0.987 2.498

Rotational constants (GHz): 1.788, 0.397, 0.359

C=CC(=O)/C=C\[C@@H](O)S(C)(=O)=O, C7H10O4S:

22
C=CC(=O)/C=C\[C@@H](O)S(C)(=O)=O C7H10O4S
C 0.557 -0.869 1.289
C 1.395 2.963 0.045
S 0.298 1.694 0.593
C -0.250 -1.624 0.532
H -3.841 -2.042 -1.237
O -0.593 1.374 -0.487
O -0.235 2.053 1.878
C 1.426 0.277 0.850
H 1.737 -0.454 -0.907
H 0.766 3.829 -0.145
O 0.493 -1.306 -1.709
C -0.429 -1.556 -0.944
H -0.852 -2.367 1.036
H 1.888 2.629 -0.862
C -1.763 -1.846 -1.500
H -1.784 -1.960 -2.575
H 2.110 3.176 0.834
H 2.058 0.592 1.680
H -2.871 -1.723 0.298
H 0.538 -1.043 2.357
C -2.881 -1.881 -0.770
O 2.235 0.083 -0.258

Rotational constants (GHz): 1.400, 0.601, 0.548

O=C1OCC[C@@H]1CCO, C6H10O3:

19
O=C1OCC[C@@H]1CCO C6H10O3
H 2.919 -0.793 -0.710
H -1.318 2.245 -0.542
C -0.882 0.612 0.794
H -2.257 0.223 -1.360
C 1.398 -0.572 0.833
C 2.130 -1.372 -0.231
H 0.809 1.049 -0.455
H 0.904 -1.243 1.536
H -0.517 1.172 1.660
H -1.414 -0.261 1.179
O -0.822 -0.846 -1.896
O 1.130 -1.672 -1.224
O -2.775 0.787 -0.771
C 0.105 -0.803 -1.132
H 2.535 -2.318 0.115
C -1.871 1.497 0.040
C 0.349 0.170 0.011
H -2.480 2.037 0.764
H 2.058 0.089 1.389

Rotational constants (GHz): 3.182, 1.180, 0.904